Bonds broken and formed (computed, isolated molecules, 298.15 K, bond dissociation enthalpies in kJ/mol, ±2 kJ/mol)

CC(=O)c1ccc(C(C)=O)s1 + ClCl → CC(=O)c1ccc(C(=O)CCl)s1 + Cl; broken C-H in CC(=O)c1ccc(C(C)=O)s1 404.2, Cl-Cl in ClCl 242.0; formed C-Cl in CC(=O)c1ccc(C(=O)CCl)s1 314.6, H-Cl in Cl 431.1; ΔH 646.2 - 745.7 = -99.5 kJ/mol